## Vibrations, calculated (isolated molecules, harmonic)

### C/N=C(/CC#N)CC=O, C6H8N2O

Harmonic vibrations (cm^-1): 24, 53, 79, 115, 137, 165, 280, 304, 359, 367, 448, 502, 590, 713, 760, 808, 923, 940, 972, 1017, 1073, 1095, 1152, 1195, 1231, 1275, 1321, 1342, 1416, 1432, 1461, 1465, 1497, 1524, 1730, 1779, 2296, 2952, 3021, 3040, 3061, 3090, 3099, 3137, 3144
Zero-point energy: 83.5 kcal/mol
Entropy at 298.15 K (vibrations below 60 cm^-1 counted as 60): 417.2 J/(mol K)
Rotational constants (GHz): 2.009, 1.259, 0.932

### C/N=C(\CC#N)CC=O, C6H8N2O

Harmonic vibrations (cm^-1): 46, 68, 105, 122, 156, 174, 261, 285, 347, 365, 475, 513, 561, 697, 745, 801, 920, 956, 977, 1003, 1074, 1097, 1152, 1218, 1240, 1270, 1318, 1354, 1416, 1433, 1446, 1448, 1495, 1523, 1722, 1776, 2300, 2958, 3016, 3043, 3062, 3082, 3102, 3115, 3144
Zero-point energy: 83.5 kcal/mol
Entropy at 298.15 K (vibrations below 60 cm^-1 counted as 60): 412.4 J/(mol K)
Rotational constants (GHz): 2.071, 1.351, 0.985